Deprotonation enthalpies (calculated, isolated molecules, 298.15 K, ±0.5 kcal/mol)

Nc1cnccc1Cl:

ion formed: atom; deprotonation enthalpy (kcal/mol)
- [NH-]c1cnccc1Cl: N; 355.1

CN(C)C1CCC(C(C)(C)C)(S(N)(=O)=O)C1:

- CN(C)C1CCC(C(C)(C)C)(S([NH-])(=O)=O)C1: N; 342.5